Calculated conformers (isolated molecules, atoms numbered as in the SMILES, hydrogens last, from a machine-learned potential, ±0.004 eV)

OC[C@@H](c1ccccc1)c1cccs1

| conformer | shape | ΔE (eV) |
| --- | --- | --- |
| 1 | H15-O1-C2-C3 58°; O1-C2-C3-C4 -59°; C2-C3-C4-C5 -84°; C2-C3-C10-C11 -20° | 0.000 |
| 2 | H15-O1-C2-C3 57°; O1-C2-C3-C4 172°; C2-C3-C4-C5 46°; C2-C3-C10-C11 94° | 0.008 |
| 3 | H15-O1-C2-C3 -52°; O1-C2-C3-C4 -71°; C2-C3-C4-C5 -160°; C2-C3-C10-C11 -97° | 0.018 |
| 4 | H15-O1-C2-C3 -56°; O1-C2-C3-C4 -72°; C2-C3-C4-C5 28°; C2-C3-C10-C11 84° | 0.043 |

OC[C@@H](c1ccccc1)c1ccncc1

| conformer | shape | ΔE (eV) |
| --- | --- | --- |
| 1 | H16-O1-C2-C3 59°; O1-C2-C3-C4 -58°; C2-C3-C4-C5 87°; C2-C3-C10-C11 166° | 0.000 |
| 2 | H16-O1-C2-C3 60°; O1-C2-C3-C4 174°; C2-C3-C4-C5 90°; C2-C3-C10-C11 -33° | 0.019 |
| 3 | H16-O1-C2-C3 65°; O1-C2-C3-C4 171°; C2-C3-C4-C5 -159°; C2-C3-C10-C11 94° | 0.023 |
| 4 | H16-O1-C2-C3 -171°; O1-C2-C3-C4 170°; C2-C3-C4-C5 80°; C2-C3-C10-C11 -3° | 0.062 |
| 5 | H16-O1-C2-C3 174°; O1-C2-C3-C4 63°; C2-C3-C4-C5 -170°; C2-C3-C10-C11 91° | 0.079 |

OCC[C@@H](F)c1ccccc1

| conformer | shape | ΔE (eV) |
| --- | --- | --- |
| 1 | H12-O1-C2-C3 -173°; O1-C2-C3-C4 64°; C2-C3-C4-F5 64°; C3-C4-C6-C7 -98° | 0.000 |
| 2 | H12-O1-C2-C3 52°; O1-C2-C3-C4 -75°; C2-C3-C4-F5 57°; C3-C4-C6-C7 100° | 0.001 |
| 3 | H12-O1-C2-C3 -176°; O1-C2-C3-C4 -59°; C2-C3-C4-F5 178°; C3-C4-C6-C7 97° | 0.002 |
| 4 | H12-O1-C2-C3 -67°; O1-C2-C3-C4 -57°; C2-C3-C4-F5 176°; C3-C4-C6-C7 -83° | 0.015 |
| 5 | H12-O1-C2-C3 69°; O1-C2-C3-C4 -82°; C2-C3-C4-F5 -66°; C3-C4-C6-C7 -101° | 0.021 |

OCC[C@@H](OC(F)(F)F)c1ccccc1

| conformer | shape | ΔE (eV) |
| --- | --- | --- |
| 1 | H16-O1-C2-C3 -167°; O1-C2-C3-C4 65°; C2-C3-C4-O5 67°; C3-C4-O5-C6 -144°; C4-O5-C6-F7 -54° | 0.000 |
| 2 | H16-O1-C2-C3 180°; O1-C2-C3-C4 -57°; C2-C3-C4-O5 -179°; C3-C4-O5-C6 -145°; C4-O5-C6-F7 -55° | 0.007 |
| 3 | H16-O1-C2-C3 71°; O1-C2-C3-C4 63°; C2-C3-C4-O5 69°; C3-C4-O5-C6 -145°; C4-O5-C6-F7 65° | 0.040 |
| 4 | H16-O1-C2-C3 -48°; O1-C2-C3-C4 75°; C2-C3-C4-O5 -60°; C3-C4-O5-C6 -142°; C4-O5-C6-F7 -56°; hydrogen bond O1-H···O5 2.09 Å | 0.062 |
| 5 | H16-O1-C2-C3 71°; O1-C2-C3-C4 177°; C2-C3-C4-O5 65°; C3-C4-O5-C6 -145°; C4-O5-C6-F7 65° | 0.077 |

OCC[C@@H]([SiH3])c1ccccc1

| conformer | shape | ΔE (eV) |
| --- | --- | --- |
| 1 | H12-O1-C2-C3 175°; O1-C2-C3-C4 -62°; C2-C3-C4-Si5 174°; C3-C4-C6-C7 123° | 0.000 |
| 2 | H12-O1-C2-C3 -68°; O1-C2-C3-C4 -61°; C2-C3-C4-Si5 171°; C3-C4-C6-C7 121° | 0.019 |
| 3 | H12-O1-C2-C3 -59°; O1-C2-C3-C4 76°; C2-C3-C4-Si5 172°; C3-C4-C6-C7 123° | 0.027 |
| 4 | H12-O1-C2-C3 -68°; O1-C2-C3-C4 -177°; C2-C3-C4-Si5 174°; C3-C4-C6-C7 127° | 0.043 |
| 5 | H12-O1-C2-C3 -178°; O1-C2-C3-C4 58°; C2-C3-C4-Si5 64°; C3-C4-C6-C7 127° | 0.053 |

OCC[C@@H](c1ccccc1)c1ccc(Cl)cc1

| conformer | shape | ΔE (eV) |
| --- | --- | --- |
| 1 | H18-O1-C2-C3 180°; O1-C2-C3-C4 58°; C2-C3-C4-C5 61°; C3-C4-C5-C6 -103°; C3-C4-C11-C12 163° | 0.000 |
| 2 | H18-O1-C2-C3 -177°; O1-C2-C3-C4 -58°; C2-C3-C4-C5 174°; C3-C4-C5-C6 24°; C3-C4-C11-C12 99° | 0.000 |
| 3 | H18-O1-C2-C3 69°; O1-C2-C3-C4 57°; C2-C3-C4-C5 63°; C3-C4-C5-C6 77°; C3-C4-C11-C12 160° | 0.012 |
| 4 | H18-O1-C2-C3 177°; O1-C2-C3-C4 178°; C2-C3-C4-C5 64°; C3-C4-C5-C6 70°; C3-C4-C11-C12 -17° | 0.047 |
| 5 | H18-O1-C2-C3 -176°; O1-C2-C3-C4 -179°; C2-C3-C4-C5 171°; C3-C4-C5-C6 -162°; C3-C4-C11-C12 109° | 0.051 |